Effects of one substituent, calculated (isolated molecules, 298.15 K, ±2 kJ/mol)

**Oxime formation with NO**

substituent: molecule | product | reaction enthalpy (kJ/mol)
nitro: O=C(CC(O)CCl)C[N+](=O)[O-] | O=[N+]([O-])CC(CC(O)CCl)=NO + O | -53.5
trifluoromethyl: O=C(CC(O)CCl)CC(F)(F)F | ON=C(CC(O)CCl)CC(F)(F)F + O | -52.5
trifluoromethoxy: O=C(COC(F)(F)F)CC(O)CCl | ON=C(COC(F)(F)F)CC(O)CCl + O | -45.9
2-furyl: O=C(Cc1ccco1)CC(O)CCl | ON=C(Cc1ccco1)CC(O)CCl + O | -44.6
H: CC(=O)CC(O)CCl | CC(CC(O)CCl)=NO + O | -42.9
benzyl: O=C(CCc1ccccc1)CC(O)CCl | ON=C(CCc1ccccc1)CC(O)CCl + O | -40.0
trimethylsilyl: C[Si](C)(C)CC(=O)CC(O)CCl | C[Si](C)(C)CC(CC(O)CCl)=NO + O | -34.1

**Proton affinity**

substituent: molecule | product | proton affinity (kJ/mol)
methylsulfonyl: CS(=O)(=O)C(O)CC(=O)C[N+](=O)[O-] | CS(=O)(=O)C(O)CC(=[OH+])C[N+](=O)[O-] | 809.4
chloromethyl: O=C(CC(O)CCl)C[N+](=O)[O-] | O=[N+]([O-])CC(=[OH+])CC(O)CCl | 814.2
H: O=C(CCO)C[N+](=O)[O-] | O=[N+]([O-])CC(=[OH+])CCO | 815.8
4-chlorophenyl: O=C(CC(O)c1ccc(Cl)cc1)C[N+](=O)[O-] | O=[N+]([O-])CC(=[OH+])CC(O)c1ccc(Cl)cc1 | 821.2
methyl: CC(O)CC(=O)C[N+](=O)[O-] | CC(O)CC(=[OH+])C[N+](=O)[O-] | 827.1
hydroxymethyl: O=C(CC(O)CO)C[N+](=O)[O-] | O=[N+]([O-])CC(=[OH+])CC(O)CO | 835.6